Relaxed molecules: calculated positions (Å); atoms in the order of the SMILES, hydrogens last

## C=C[C@H](O/C=C/C(C)(C)C)[S@](C)=O

atom x y z
C1 0.739 -2.176 -3.461
C2 1.528 -1.871 -2.433
C3 1.127 -0.996 -1.300
O4 -0.137 -0.437 -1.512
C5 -0.844 -0.006 -0.416
C6 -0.436 0.048 0.851
C7 -1.278 0.529 2.006
C8 -0.555 1.707 2.666
C9 -2.673 0.972 1.577
C10 -1.403 -0.610 3.022
S11 2.394 0.347 -1.045
C12 2.281 1.050 -2.690
O13 3.694 -0.362 -0.942
H14 -0.271 -1.800 -3.525
H15 1.096 -2.819 -4.252
H16 2.543 -2.245 -2.367
H17 1.170 -1.551 -0.359
H18 -1.829 0.303 -0.729
H19 0.573 -0.245 1.116
H20 -0.459 2.541 1.971
H21 -1.106 2.050 3.543
H22 0.446 1.416 2.987
H23 -3.230 0.153 1.124
H24 -2.627 1.797 0.865
H25 -3.230 1.314 2.449
H26 -0.418 -0.951 3.345
H27 -1.931 -1.459 2.589
H28 -1.951 -0.275 3.905
H29 1.246 1.335 -2.873
H30 2.924 1.925 -2.700
H31 2.619 0.315 -3.417

Angles: C1–C2–C3 124°, C2–C3–O4 111°, C2–C3–S11 110°, O4–C3–S11 110°, C3–O4–C5 118°, O4–C5–C6 128°, C5–C6–C7 125°, C6–C7–C8 108°, C6–C7–C9 113°, C6–C7–C10 108°, C8–C7–C9 109°, C8–C7–C10 109°, C9–C7–C10 109°, C3–S11–C12 97°, C3–S11–O13 105°, C12–S11–O13 108°

## C#CCCOC(=O)/C=C\c1ccc(N)cc1

atom x y z
C1 3.973 3.988 -3.181
C2 3.291 3.008 -3.015
C3 2.504 1.802 -2.780
C4 3.228 0.871 -1.815
O5 2.509 -0.357 -1.661
C6 1.470 -0.317 -0.792
O7 1.165 0.692 -0.199
C8 0.849 -1.647 -0.733
C9 -0.232 -2.084 -0.050
C10 -1.202 -1.499 0.866
C11 -1.212 -0.180 1.347
C12 -2.199 0.251 2.215
C13 -3.217 -0.608 2.640
N14 -4.170 -0.180 3.554
C15 -3.216 -1.925 2.173
C16 -2.227 -2.352 1.307
H17 4.560 4.858 -3.335
H18 2.336 1.280 -3.723
H19 1.534 2.066 -2.362
H20 3.352 1.349 -0.847
H21 4.197 0.585 -2.213
H22 1.355 -2.373 -1.352
H23 -0.440 -3.135 -0.230
H24 -0.440 0.503 1.034
H25 -2.183 1.271 2.575
H26 -5.034 -0.694 3.545
H27 -4.317 0.815 3.583
H28 -3.990 -2.610 2.494
H29 -2.245 -3.375 0.956

Angles: C1–C2–C3 178°, C2–C3–C4 111°, C3–C4–O5 111°, C4–O5–C6 115°, O5–C6–O7 122°, O5–C6–C8 109°, O7–C6–C8 129°, C6–C8–C9 131°, C8–C9–C10 136°, C9–C10–C11 127°, C9–C10–C16 116°, C11–C10–C16 117°, C10–C11–C12 121°, C11–C12–C13 121°, C12–C13–N14 121°, C12–C13–C15 118°, N14–C13–C15 121°, C13–C15–C16 120°, C10–C16–C15 122°